**Computed reaction enthalpies from bond strengths (gas phase, 298.15 K, bond dissociation enthalpies in kJ/mol, ±3 kJ/mol)**

CSc1cccc(CCc2ccccc2)c1 + S (hydrogen sulfide) -> CSc1cccc(S)c1 + CCc1ccccc1 (ethylbenzene)
Broken: C-C in CSc1cccc(CCc2ccccc2)c1 441, S-H in S (hydrogen sulfide) 380
Formed: C-S in CSc1cccc(S)c1 366, C-H in CCc1ccccc1 (ethylbenzene) 426
ΔH = 821 - 792 = 29 kJ/mol

CSc1cccc(CS(C)(=O)=O)c1 + O (water) -> CS(=O)(=O)O + CSc1cccc(C)c1
Broken: S-C in CSc1cccc(CS(C)(=O)=O)c1 257, O-H in O (water) 496
Formed: S-O in CS(=O)(=O)O 378, C-H in CSc1cccc(C)c1 371
ΔH = 753 - 749 = 4 kJ/mol

CSc1cccc(CS)c1 + Cl (hydrogen chloride) -> CSc1ccc(Cl)c(CS)c1 + [H][H] (hydrogen)
Broken: C-H in CSc1cccc(CS)c1 475, Cl-H in Cl (hydrogen chloride) 431
Formed: C-Cl in CSc1ccc(Cl)c(CS)c1 410, H-H in [H][H] (hydrogen) 435
ΔH = 906 - 845 = 61 kJ/mol

CSc1cccc(Cc2cccs2)c1 + C (methane) -> CSc1cccc(C)c1 + Cc1cccs1 (2-methylthiophene)
Broken: C-C in CSc1cccc(Cc2cccs2)c1 369, C-H in C (methane) 438
Formed: C-C in CSc1cccc(C)c1 427, C-H in Cc1cccs1 (2-methylthiophene) 364
ΔH = 807 - 791 = 16 kJ/mol

Cc1ccc(-c2cccc(CBr)c2)cc1 + O (water) -> Cc1ccc(O)cc1 + BrCc1ccccc1
Broken: C-C in Cc1ccc(-c2cccc(CBr)c2)cc1 497, O-H in O (water) 496
Formed: C-O in Cc1ccc(O)cc1 465, C-H in BrCc1ccccc1 472
ΔH = 993 - 937 = 56 kJ/mol